Tautomeric equilibria (computed, gas phase, 298.15 K, machine-learned potential, ±2 kJ/mol):

tautomer A: tautomer B; ΔH (A to B) (kJ/mol); ΔG (A to B) (kJ/mol)
O=CC1CCC(C(F)(F)F)C(F)C1: OC=C1CCC(C(F)(F)F)C(F)C1; 30; 28
CC(=O)NC1CCCC(C=O)N1: C=C(O)NC1CCCC(=CO)N1; 118; 124
CC(=O)NC1CCCC(C=O)N1: CC(O)=NC1CCCC(C=O)N1; 42; 49
CC(=O)NC1CCCC(C=O)N1: C=C(O)NC1CCCC(C=O)N1; 100; 106
CC(=O)NC1CCCC(C=O)N1: CC(=O)NC1CCCC(=CO)N1; 19; 18
CC(=O)C1CCN(CO)C1: C=C(O)C1CCN(CO)C1; 37; 42
CC(=O)C1CCN(CO)C1: CC(O)=C1CCN(CO)C1; 40; 42